Geometry, computed (isolated molecules, Å, at the energy minimum)

**O=C(N[C@H]1CC[C@H]2[C@H]3CCCN[C@@H]3S[C@H]2C1)c1ccccc1, C18H24N2OS**

Rotational constants (GHz): 0.939, 0.092, 0.088

46
O=C(N[C@H]1CC[C@H]2[C@H]3CCCN[C@@H]3S[C@H]2C1)c1ccccc1
O -0.39 -1.73 -3.12
C -1.47 -1.29 -2.77
N -1.59 -0.38 -1.76
C -0.44 0.02 -0.98
C -0.72 1.35 -0.28
C 0.15 1.54 0.97
C 1.51 0.88 0.78
C 2.50 1.07 1.92
C 2.77 2.47 2.45
C 3.80 2.37 3.58
C 3.36 1.37 4.65
N 3.00 0.05 4.13
C 2.03 0.20 3.07
S 1.58 -1.39 2.31
C 1.33 -0.66 0.64
C -0.03 -1.04 0.05
C -2.74 -1.71 -3.43
C -3.91 -0.94 -3.40
C -5.06 -1.38 -4.04
C -5.06 -2.60 -4.71
C -3.89 -3.37 -4.75
C -2.74 -2.92 -4.12
H -2.50 -0.22 -1.37
H 0.38 0.13 -1.69
H -1.77 1.39 0.01
H -0.55 2.17 -0.99
H -0.34 1.09 1.83
H 0.27 2.60 1.18
H 1.95 1.26 -0.15
H 3.46 0.64 1.59
H 3.14 3.13 1.65
H 1.85 2.91 2.83
H 4.76 2.05 3.16
H 3.96 3.35 4.04
H 2.48 1.76 5.17
H 4.14 1.25 5.40
H 3.82 -0.41 3.76
H 1.14 0.64 3.53
H 2.12 -1.05 -0.01
H -0.78 -1.08 0.84
H 0.02 -2.02 -0.42
H -3.91 0.03 -2.91
H -5.95 -0.78 -4.02
H -5.95 -2.95 -5.20
H -3.89 -4.31 -5.27
H -1.82 -3.49 -4.15

**O=C(N[C@H]1CC[C@H]2[C@@H]3CCCN[C@H]3S[C@H]2C1)c1ccccc1, C18H24N2OS**

Rotational constants (GHz): 0.598, 0.102, 0.101

46
O=C(N[C@H]1CC[C@H]2[C@@H]3CCCN[C@H]3S[C@H]2C1)c1ccccc1
O -0.72 -2.55 2.81
C 0.34 -2.48 2.19
N 0.43 -1.86 0.99
C -0.70 -1.17 0.40
C -0.96 0.18 1.04
C -2.19 0.83 0.42
C -2.09 0.98 -1.10
C -1.11 2.04 -1.60
C -1.33 3.49 -1.20
C -0.29 4.35 -1.92
C -0.29 4.10 -3.43
N -0.08 2.67 -3.70
C -1.19 1.94 -3.12
S -1.20 0.16 -3.50
C -1.65 -0.32 -1.79
C -0.47 -1.00 -1.09
C 1.60 -3.08 2.72
C 1.65 -3.35 4.09
C 2.79 -3.91 4.65
C 3.88 -4.22 3.85
C 3.83 -3.97 2.48
C 2.69 -3.40 1.92
H 1.34 -1.66 0.61
H -1.58 -1.81 0.57
H -0.08 0.81 0.90
H -1.10 0.05 2.12
H -3.06 0.21 0.65
H -2.38 1.80 0.87
H -3.08 1.24 -1.48
H -0.09 1.75 -1.32
H -2.34 3.80 -1.48
H -1.24 3.61 -0.12
H -0.48 5.41 -1.74
H 0.70 4.12 -1.53
H -1.24 4.46 -3.85
H 0.52 4.66 -3.90
H -0.05 2.52 -4.70
H -2.16 2.35 -3.44
H -2.48 -1.02 -1.84
H 0.43 -0.40 -1.25
H -0.28 -1.97 -1.56
H 0.78 -3.12 4.69
H 2.82 -4.12 5.71
H 4.77 -4.66 4.28
H 4.67 -4.22 1.85
H 2.66 -3.24 0.85

**C[C@H](C#CS)CS[C@H]1N[C@]2(Cl)C[C@@H](F)CC[C@H]2O1, C12H17ClFNOS2**

Rotational constants (GHz): 0.527, 0.191, 0.157

35
C[C@H](C#CS)CS[C@H]1N[C@]2(Cl)C[C@@H](F)CC[C@H]2O1
C 1.76 2.78 4.15
C 1.25 2.53 2.73
C -0.06 1.90 2.75
C -1.12 1.30 2.75
S -2.59 0.47 2.75
C 2.25 1.66 1.96
S 1.85 1.40 0.21
C 0.75 -0.04 0.31
N -0.63 0.20 -0.16
C -0.72 -0.37 -1.46
Cl 0.06 0.75 -2.70
C -2.09 -0.78 -1.97
C -1.99 -2.10 -2.74
F -3.04 -2.15 -3.65
C -0.68 -2.28 -3.50
C 0.55 -2.27 -2.55
C 0.17 -1.58 -1.26
O 1.25 -1.08 -0.51
H 2.73 3.28 4.12
H 1.88 1.84 4.69
H 1.06 3.40 4.71
H 1.18 3.49 2.21
H -2.35 -0.15 1.58
H 2.36 0.68 2.44
H 3.23 2.14 1.97
H 0.73 -0.35 1.36
H -0.87 1.18 -0.10
H -2.77 -0.90 -1.13
H -2.50 -0.02 -2.64
H -2.15 -2.95 -2.07
H -0.73 -3.22 -4.05
H -0.60 -1.47 -4.22
H 1.37 -1.73 -3.02
H 0.88 -3.28 -2.34
H -0.42 -2.27 -0.64